# Acidities (computed, gas phase, 298.15 K, machine-learned potential, ±0.02 eV)

## O=C(COS(=O)(=O)O)OCF

| ion formed | atom | deprotonation enthalpy (eV) |
| --- | --- | --- |
| O=C(COS(=O)(=O)[O-])OCF | O | 13.368 |

## O=C(COS(=O)(=O)O)OC[N+](=O)[O-]

| ion formed | atom | deprotonation enthalpy (eV) |
| --- | --- | --- |
| O=C(COS(=O)(=O)[O-])OC[N+](=O)[O-] | O | 13.164 |

## O=C(COS(=O)(=O)O)OCc1ccccc1

| ion formed | atom | deprotonation enthalpy (eV) |
| --- | --- | --- |
| O=C(COS(=O)(=O)[O-])OCc1ccccc1 | O | 13.642 |

## O=C(CP(=O)(O)O)OCS

| ion formed | atom | deprotonation enthalpy (eV) |
| --- | --- | --- |
| O=C(CP(=O)(O)O)OC[S-] | S | 13.773 |
| O=C(CP(=O)([O-])O)OCS | O | 14.030 |
| O=C([CH-]P(=O)(O)O)OCS | C | 14.569 |

## O=C(CS)OCBr

| ion formed | atom | deprotonation enthalpy (eV) |
| --- | --- | --- |
| O=C(C[S-])OCBr | S | 14.661 |
| O=C([CH-]S)OCBr | C | 15.021 |

## O=C(CS)OCCl

| ion formed | atom | deprotonation enthalpy (eV) |
| --- | --- | --- |
| O=C(C[S-])OCCl | S | 14.694 |
| O=C([CH-]S)OCCl | C | 15.103 |

## O=C(CS)OCF

| ion formed | atom | deprotonation enthalpy (eV) |
| --- | --- | --- |
| O=C(C[S-])OCF | S | 14.747 |
| O=C([CH-]S)OCF | C | 15.187 |

## O=C(CS)OCS

| ion formed | atom | deprotonation enthalpy (eV) |
| --- | --- | --- |
| O=C(CS)OC[S-] | S | 14.798 |
| O=C(C[S-])OCS | S | 14.854 |
| O=C([CH-]S)OCS | C | 15.268 |

## O=C(CS)OC[N+](=O)[O-]

| ion formed | atom | deprotonation enthalpy (eV) |
| --- | --- | --- |
| O=C(C[S-])OC[N+](=O)[O-] | S | 14.598 |
| O=C([CH-]S)OC[N+](=O)[O-] | C | 14.914 |
| O=C(CS)O[CH-][N+](=O)[O-] | C | 14.958 |

## O=C(C[N+](=O)[O-])OCBr

| ion formed | atom | deprotonation enthalpy (eV) |
| --- | --- | --- |
| O=C([CH-][N+](=O)[O-])OCBr | C | 14.248 |

## O=C(C[N+](=O)[O-])OCC1CC1

| ion formed | atom | deprotonation enthalpy (eV) |
| --- | --- | --- |
| O=C([CH-][N+](=O)[O-])OCC1CC1 | C | 14.575 |

## O=C(C[N+](=O)[O-])OCCO

| ion formed | atom | deprotonation enthalpy (eV) |
| --- | --- | --- |
| O=C([CH-][N+](=O)[O-])OCCO | C | 14.327 |
| O=C(C[N+](=O)[O-])OCC[O-] | O | 15.772 |